## Vibrations of COCCC(=O)C(=O)CS(C)(=O)=O, C7H12O5S (computed, isolated molecules, harmonic)

Vibrational wavenumbers, cm⁻¹: 29, 34, 53, 92, 98, 133, 143, 185, 191, 206, 236, 249, 262, 299, 326, 353, 371, 453, 492, 515, 568, 591, 653, 713, 767, 836, 853, 903, 940, 984, 988, 1007, 1039, 1098, 1145, 1159, 1184, 1190, 1208, 1238, 1267, 1273, 1341, 1351, 1354, 1381, 1416, 1422, 1458, 1459, 1472, 1485, 1499, 1506, 1536, 1764, 1774, 3011, 3016, 3054, 3063, 3069, 3074, 3089, 3134, 3136, 3156, 3167, 3188
Zero-point energy: 122.5 kcal/mol
Entropy at 298.15 K (vibrations below 60 cm^-1 counted as 60): 510.1 J/(mol K)
Rotational constants (GHz): 1.094, 0.506, 0.429